Enthalpies of isomers, computed (gas phase, 298.15 K)

**C7H13F3 (±0.5 kcal/mol)**

isomer: relative enthalpy (kcal/mol)
- CC(C)(C)C[C@H](F)C(F)F: 13.1
- CCCCCCC(F)(F)F: 0.7
- CC[C@H](C)CCC(F)(F)F: 0.2
- CCCC[C@H](C)C(F)(F)F: 0.0

**C10H11NO2S (±0.2 kcal/mol)**

- C[S@](=O)[C@@](O)(C#N)Cc1ccccc1: 2.2
- C[S@](=O)[C@](O)(C#N)Cc1ccccc1: 0.0

**C11H20 (±0.5 kcal/mol)**

- C=C[C@H]1CCCC[C@H](C)CC1: 32.2
- C=C[C@H]1CC[C@H](C(C)(C)C)C1: 24.1
- CC[C@]12CCCC[C@H]1CCC2: 8.1
- C[C@H]1CCC[C@H]2CCCC[C@@H]21: 0.0

**C7H10N2O3 (±0.5 kcal/mol)**

- N#C[C@H](NO)O[C@@H]1CC[C@H]1C=O: 85.9
- CC(C)COC(=O)c1ncon1: 35.7
- CN(C)[C@H]1C(=O)NC(=O)[C@@H]1C=O: 8.6
- O=C(O)Cc1cc(CCO)[nH]n1: 7.0
- CC(=O)CC(=O)/N=C\NC(C)=O: 0.0